Geometry and vibrations (computed, gas phase, Å, at the energy minimum):

**O=C(O)CCO/C=C/CCO, C7H12O4**

Harmonic vibrations (cm^-1): 31, 34, 72, 77, 107, 122, 167, 225, 288, 297, 331, 369, 392, 472, 519, 527, 635, 656, 658, 807, 832, 875, 904, 927, 970, 990, 1034, 1096, 1102, 1112, 1141, 1170, 1203, 1225, 1228, 1261, 1299, 1315, 1318, 1359, 1377, 1384, 1396, 1432, 1455, 1476, 1480, 1521, 1527, 1704, 1816, 3004, 3034, 3035, 3072, 3079, 3088, 3105, 3119, 3179, 3194, 3772, 3802
Zero-point energy: 503.6 kJ/mol
Entropy at 298.15 K (vibrations below 60 cm^-1 counted as 60): 465.7 J/(mol K)
Rotational constants (GHz): 2.767, 0.339, 0.326

23
O=C(O)CCO/C=C/CCO C7H12O4
H 2.1372 -1.0155 -1.8325
H -3.3850 0.0945 0.6266
C -2.6497 -0.6749 0.8609
H -0.1020 0.8985 -2.2987
H -2.8885 -1.5343 0.2344
O -1.9456 -1.0356 3.1342
H 2.0987 1.7566 -2.2096
C -2.8105 -1.0719 2.2981
C -1.2512 -0.1800 0.5799
H -0.5118 -0.9536 0.7980
H -4.0785 -1.7283 3.4978
O -4.0635 -1.4883 2.5627
O 3.0132 -0.7503 -2.1268
O -1.2118 0.1636 -0.7939
H -1.0164 0.6920 1.1937
C -0.0332 0.6564 -1.2467
C 1.0920 0.8599 -0.5539
H 2.7205 2.2421 -0.6333
C 2.3301 1.3974 -1.2056
H 1.1483 0.6142 0.4989
H 4.3091 0.7454 -1.7701
C 3.4148 0.3321 -1.3078
H 3.6840 -0.0202 -0.3063

**O=C(O)CCO/C=C\CF, C6H9FO3**

Harmonic vibrations (cm^-1): 16, 36, 41, 52, 116, 155, 253, 286, 312, 363, 510, 535, 561, 634, 649, 685, 763, 829, 893, 947, 988, 1018, 1025, 1045, 1096, 1141, 1180, 1185, 1246, 1277, 1287, 1293, 1330, 1386, 1416, 1437, 1463, 1466, 1514, 1521, 1726, 1823, 3036, 3068, 3068, 3088, 3133, 3134, 3159, 3211, 3766
Zero-point energy: 395.7 kJ/mol
Entropy at 298.15 K (vibrations below 60 cm^-1 counted as 60): 439.6 J/(mol K)
Rotational constants (GHz): 2.664, 0.507, 0.484

19
O=C(O)CCO/C=C\CF C6H9FO3
H -1.8093 -2.1467 1.4523
O -2.8964 0.0263 -0.1529
C 1.9631 0.7959 -1.5193
O -2.8468 0.3963 2.0560
H 1.9017 1.5882 0.4612
O 0.3009 -0.1754 -0.1576
C 0.9784 -0.0824 -1.3304
H -3.5633 0.9898 1.7966
H 2.4254 0.8342 -2.4945
C -2.4215 -0.2018 0.9274
C -0.4362 -1.3812 0.0007
H 0.6429 -0.7475 -2.1181
F 3.8000 1.4825 -0.2061
C 2.4496 1.7250 -0.4674
C -1.3275 -1.1998 1.2023
H -1.0375 -1.5671 -0.8911
H 2.3769 2.7648 -0.7845
H 0.2509 -2.2152 0.1561
H -0.7513 -0.8859 2.0695

**O=C(O)CCO/C=C/F, C5H7FO3**

Harmonic vibrations (cm^-1): 37, 82, 84, 110, 207, 219, 300, 362, 375, 484, 528, 634, 656, 674, 771, 830, 907, 926, 1009, 1102, 1114, 1161, 1172, 1228, 1247, 1298, 1318, 1327, 1336, 1397, 1456, 1477, 1530, 1724, 1815, 3030, 3072, 3074, 3119, 3226, 3251, 3771
Zero-point energy: 319.6 kJ/mol
Entropy at 298.15 K (vibrations below 60 cm^-1 counted as 60): 405.8 J/(mol K)
Rotational constants (GHz): 5.254, 0.558, 0.507

16
O=C(O)CCO/C=C/F C5H7FO3
C -1.3220 -1.4222 2.1211
H 0.3030 0.4289 0.9826
H 3.0642 1.6710 -2.4024
H -0.2545 -1.4592 2.2550
O -1.4858 -0.1257 0.1090
O 2.0999 1.6289 -2.3797
C 0.2889 0.7588 -1.1488
C 1.7750 0.9032 -1.2931
H 0.3579 -1.0533 0.0196
C -0.0706 -0.0498 0.0743
H -0.1042 0.2883 -2.0499
H -0.1554 1.7527 -1.0973
H -3.0829 -0.8604 1.1279
C -2.0046 -0.8232 1.1481
O 2.5977 0.4387 -0.5477
F -2.0066 -2.0770 3.0812

**O=C(O)CCO/C=C\F, C5H7FO3**

Harmonic vibrations (cm^-1): 36, 42, 52, 121, 166, 253, 301, 367, 513, 521, 537, 633, 677, 742, 826, 846, 851, 890, 1001, 1023, 1051, 1105, 1179, 1189, 1244, 1289, 1328, 1340, 1407, 1426, 1447, 1462, 1511, 1742, 1825, 3062, 3069, 3120, 3133, 3220, 3252, 3769
Zero-point energy: 320.4 kJ/mol
Entropy at 298.15 K (vibrations below 60 cm^-1 counted as 60): 406.9 J/(mol K)
Rotational constants (GHz): 4.038, 0.729, 0.718

16
O=C(O)CCO/C=C\F C5H7FO3
O -2.2774 0.3243 0.7087
F 2.5526 1.4847 0.8329
H 3.2328 0.1665 2.2261
C -2.1053 -0.1309 -0.3899
H -0.7429 -0.7075 -1.9276
H 0.0982 1.2158 0.2900
C 2.5099 0.2795 1.4361
H -1.1724 0.9968 -1.9011
C 1.6693 -0.7002 1.1101
H 1.1196 0.8133 -1.1082
H 1.7581 -1.6235 1.6619
C 0.3160 0.4606 -0.4636
O -3.0011 -0.9344 -0.9967
H -3.7396 -1.0293 -0.3818
C -0.9159 0.1427 -1.2716
O 0.6981 -0.7583 0.1747